## Calculated bond dissociation enthalpy by substituent (gas phase, 298.15 K, ±0.03 eV)

substituent: molecule | product | bond dissociation enthalpy (eV)
- chloro: O=C(O)N(Cl)c1ccc(F)cc1 | O=[C]O + Fc1ccc([N]Cl)cc1 | 2.994
- 2-furyl: O=C(O)N(c1ccc(F)cc1)c1ccco1 | O=[C]O + Fc1ccc([N]c2ccco2)cc1 | 3.006
- 2-thienyl: O=C(O)N(c1ccc(F)cc1)c1cccs1 | O=[C]O + Fc1ccc([N]c2cccs2)cc1 | 3.151
- oxiranyl: O=C(O)N(c1ccc(F)cc1)C1CO1 | O=[C]O + Fc1ccc([N]C2CO2)cc1 | 3.659
- ethyl: CCN(C(=O)O)c1ccc(F)cc1 | CC[N]c1ccc(F)cc1 + O=[C]O | 3.680
- tert-butyl: CC(C)(C)N(C(=O)O)c1ccc(F)cc1 | CC(C)(C)[N]c1ccc(F)cc1 + O=[C]O | 3.722
- benzyl: O=C(O)N(Cc1ccccc1)c1ccc(F)cc1 | O=[C]O + Fc1ccc([N]Cc2ccccc2)cc1 | 3.757
- hydroxymethyl: O=C(O)N(CO)c1ccc(F)cc1 | O=[C]O + OC[N]c1ccc(F)cc1 | 3.782
- H: O=C(O)Nc1ccc(F)cc1 | O=[C]O + [NH]c1ccc(F)cc1 | 3.809